Calculated positions (bohr) and forces (hartree/bohr, ±0.00018), distorted molecules. Atoms in the order of the SMILES, hydrogens last

CC(=O)C/C=C(/O)CB(O)O

Energy above the relaxed shape: 0.0127 hartree

atom	x (bohr)	y (bohr)	z (bohr)	Fx (hartree/bohr)	Fy (hartree/bohr)	Fz (hartree/bohr)
C1	-6.045	1.795	-1.015	0.0198	-0.0001	-0.0016
C2	-3.314	1.253	-0.182	-0.0281	0.0065	0.0434
O3	-2.997	0.394	1.968	0.0074	0.0051	-0.0302
C4	-1.237	1.973	-1.952	0.0176	-0.0490	-0.0006
C5	1.298	2.468	-0.829	-0.0281	0.0225	-0.0019
C6	3.027	0.795	-0.277	0.0306	-0.0379	0.0098
O7	5.299	1.398	0.861	-0.0116	-0.0340	-0.0118
C8	2.881	-2.013	-0.674	0.0457	0.0022	-0.0035
B9	2.578	-3.568	1.879	-0.0029	0.0070	-0.0031
O10	4.034	-5.648	2.221	0.0039	-0.0068	0.0105
O11	0.907	-2.872	3.677	-0.0205	0.0196	-0.0070
H12	-7.371	0.958	0.309	0.0019	0.0004	-0.0009
H13	-6.274	1.008	-2.898	-0.0056	0.0020	-0.0030
H14	-6.309	3.857	-1.102	0.0004	-0.0074	-0.0012
H15	-1.101	0.270	-3.198	-0.0012	0.0094	0.0043
H16	-1.820	3.414	-3.173	-0.0107	0.0251	-0.0158
H17	1.579	4.385	-0.267	0.0055	0.0124	0.0027
H18	5.287	3.115	1.216	0.0017	0.0362	0.0082
H19	1.440	-2.454	-1.977	-0.0216	-0.0060	-0.0140
H20	4.701	-2.639	-1.643	-0.0207	0.0083	0.0135
H21	3.763	-6.375	3.881	-0.0001	0.0030	-0.0096
H22	-0.251	-1.490	3.086	0.0165	-0.0186	0.0118

C[Si](C)(C)CC(=O)C[C@@H](O)C(N)=O

Energy above the relaxed shape: 0.1550 hartree

atom	x (bohr)	y (bohr)	z (bohr)	Fx (hartree/bohr)	Fy (hartree/bohr)	Fz (hartree/bohr)
C1	1.601	2.055	6.482	0.0080	-0.1208	-0.0402
Si2	1.507	1.474	2.892	-0.0292	0.0583	0.0303
C3	4.454	2.604	1.397	0.0005	0.0493	0.0932
C4	-1.442	3.333	1.673	-0.0164	-0.0195	-0.0162
C5	0.955	-1.860	2.344	0.0304	-0.0813	0.0801
C6	0.570	-2.583	-0.179	0.0669	-0.0281	-0.1454
O7	2.523	-2.892	-1.877	-0.0912	0.0183	0.0908
C8	-2.110	-2.968	-1.197	0.0552	0.1024	0.0308
C9	-2.410	-3.119	-3.918	-0.0343	0.0114	-0.0121
O10	-4.711	-4.175	-4.288	-0.0919	0.0317	-0.0537
C11	-2.459	-0.747	-5.427	0.1325	0.0811	0.0406
N12	-0.116	0.569	-5.331	0.0394	-0.0566	0.0164
O13	-4.091	0.610	-6.128	-0.0862	-0.0138	-0.0253
H14	-0.118	1.223	7.275	0.0040	0.0059	0.0042
H15	1.908	3.812	6.959	0.0084	0.0962	0.0242
H16	3.291	0.956	7.197	-0.0191	0.0076	-0.0035
H17	6.026	1.675	2.484	-0.0084	0.0099	-0.0265
H18	4.468	4.818	1.746	0.0038	-0.0457	-0.0052
H19	4.110	2.333	-0.447	0.0108	-0.0163	-0.0725
H20	-1.328	5.425	2.179	-0.0054	-0.0297	-0.0076
H21	-1.628	3.066	-0.504	0.0055	0.0109	0.0346
H22	-3.319	2.378	2.423	0.0376	0.0242	-0.0085
H23	2.865	-2.958	2.874	-0.0337	0.0292	-0.0074
H24	-0.476	-2.849	3.807	0.0232	0.0295	-0.0363
H25	-2.675	-4.562	-0.357	-0.0319	-0.0639	0.0287
H26	-3.143	-1.331	-0.379	-0.0036	-0.0128	-0.0044
H27	-1.105	-4.335	-4.584	0.0542	-0.0363	-0.0288
H28	-5.653	-2.687	-5.322	0.0172	-0.0578	0.0363
H29	1.578	-0.393	-4.740	-0.0400	0.0202	-0.0150
H30	0.075	2.249	-6.202	-0.0062	-0.0037	-0.0016

C[S@@](=O)C/C(O)=C/C=O

Energy above the relaxed shape: 0.1075 hartree

atom	x (bohr)	y (bohr)	z (bohr)	Fx (hartree/bohr)	Fy (hartree/bohr)	Fz (hartree/bohr)
C1	-2.670	2.405	-2.690	0.0581	-0.1661	0.0889
S2	0.656	1.555	-3.940	-0.0473	0.0412	-0.0008
O3	2.349	3.411	-2.657	-0.0030	-0.0217	-0.0015
C4	0.735	-1.511	-2.584	0.0335	-0.0290	0.0467
C5	0.390	-1.571	0.331	-0.0558	-0.0041	-0.0108
O6	-1.910	-2.436	0.988	0.0255	0.0075	0.0426
C7	1.905	-0.551	2.129	0.1123	0.0721	-0.0063
C8	1.596	-0.161	4.823	-0.1996	-0.1425	-0.1530
O9	-0.565	-1.302	5.446	0.0481	0.0381	0.0220
H10	-3.097	4.045	-3.217	-0.0402	0.1322	-0.0544
H11	-2.502	2.397	-0.502	0.0059	0.0043	-0.0355
H12	-3.980	0.769	-2.943	0.0074	0.0197	-0.0128
H13	-0.422	-3.031	-3.482	0.0027	0.0224	0.0041
H14	2.731	-1.997	-2.914	-0.0036	-0.0029	-0.0016
H15	-1.784	-2.141	3.132	0.0006	-0.0032	-0.0354
H16	3.731	0.521	1.377	-0.0389	-0.0295	0.0088
H17	2.785	0.512	5.957	0.0943	0.0614	0.0989

CCO[SiH2]S(C)(=O)=O

Energy above the relaxed shape: 0.0076 hartree

atom	x (bohr)	y (bohr)	z (bohr)	Fx (hartree/bohr)	Fy (hartree/bohr)	Fz (hartree/bohr)
C1	0.663	1.017	4.321	0.0014	-0.0208	-0.0168
C2	-0.386	-1.603	3.569	0.0073	0.0443	-0.0398
O3	0.993	-2.485	1.360	-0.0047	-0.0047	-0.0100
Si4	-0.240	-3.014	-1.441	0.0074	0.0144	0.0165
S5	-1.456	0.731	-3.055	-0.0228	-0.0279	0.0058
C6	1.259	2.494	-3.718	0.0187	-0.0025	0.0158
O7	-2.861	1.963	-1.015	0.0097	-0.0019	-0.0155
O8	-2.718	0.127	-5.441	0.0084	0.0107	0.0139
H9	2.665	0.873	4.696	0.0053	-0.0008	0.0012
H10	-0.265	1.611	5.993	-0.0093	0.0081	0.0173
H11	0.358	2.423	2.846	-0.0025	-0.0042	0.0004
H12	-0.094	-2.942	4.983	0.0011	-0.0219	0.0241
H13	-2.362	-1.371	3.040	-0.0023	-0.0047	0.0056
H14	-2.650	-4.370	-1.309	-0.0015	-0.0008	-0.0023
H15	1.711	-4.154	-3.080	-0.0030	0.0017	0.0022
H16	2.352	1.452	-5.131	-0.0022	0.0042	0.0024
H17	2.365	2.714	-1.916	-0.0118	-0.0002	-0.0190
H18	0.597	4.281	-4.441	0.0009	0.0069	-0.0019